**Conformers, computed (gas phase, atoms numbered as in the SMILES, hydrogens last, ±0.4 kJ/mol)**

CC[C@H]1CNC[C@H](N(C)[C@H]2C[C@@H](C(F)(F)F)CN[C@@H](C=O)C2)C1:

conformer	shape	ΔE (kJ/mol)
1	C1-C2-C3-C4 63°; C6-C7-N8-C9 73°; C7-N8-C10-C11 168°; C11-C12-C13-F14 -174°; N18-C19-C20-O21 120°; C2 on C3 equatorial; N8 on C7 axial	0.0
2	C1-C2-C3-C4 -179°; C6-C7-N8-C9 -38°; C7-N8-C10-C11 -57°; C11-C12-C13-F14 -62°; N18-C19-C20-O21 136°; C2 on C3 axial; N8 on C7 equatorial	4.9
3	C1-C2-C3-C4 -65°; C6-C7-N8-C9 180°; C7-N8-C10-C11 66°; C11-C12-C13-F14 66°; N18-C19-C20-O21 117°; C2 on C3 equatorial; N8 on C7 axial	7.0
4	C1-C2-C3-C4 174°; C6-C7-N8-C9 54°; C7-N8-C10-C11 -42°; C11-C12-C13-F14 -54°; N18-C19-C20-O21 123°; C2 on C3 equatorial; N8 on C7 axial	11.5
5	C1-C2-C3-C4 174°; C6-C7-N8-C9 -32°; C7-N8-C10-C11 -62°; C11-C12-C13-F14 66°; N18-C19-C20-O21 121°; C2 on C3 equatorial; N8 on C7 axial	20.0

CC[C@H]1CNC[C@@H](N(C)[C@H]2C[C@H](C(F)(F)F)CN[C@H](C=O)C2)C1:

conformer	shape	ΔE (kJ/mol)
1	C1-C2-C3-C4 173°; C6-C7-N8-C9 42°; C7-N8-C10-C11 -64°; C11-C12-C13-F14 63°; N18-C19-C20-O21 -17°; C2 on C3 equatorial; N8 on C7 equatorial	0.0
2	C1-C2-C3-C4 -66°; C6-C7-N8-C9 -153°; C7-N8-C10-C11 89°; C11-C12-C13-F14 -179°; N18-C19-C20-O21 -15°; C2 on C3 equatorial; N8 on C7 equatorial	0.6
3	C1-C2-C3-C4 65°; C6-C7-N8-C9 39°; C7-N8-C10-C11 -68°; C11-C12-C13-F14 63°; N18-C19-C20-O21 -140°; C2 on C3 equatorial; N8 on C7 equatorial	2.9
4	C1-C2-C3-C4 59°; C6-C7-N8-C9 55°; C7-N8-C10-C11 -169°; C11-C12-C13-F14 -58°; N18-C19-C20-O21 8°; hydrogen bond N18-H···O21 2.17 Å	4.8
5	C1-C2-C3-C4 64°; C6-C7-N8-C9 -144°; C7-N8-C10-C11 174°; C11-C12-C13-F14 178°; N18-C19-C20-O21 -7°; C2 on C3 equatorial; N8 on C7 equatorial; hydrogen bond N18-H···O21 2.21 Å	6.7

O=S(=O)(c1ccnc(C(F)(F)F)c1)[C@H]1OCCS1:

conformer	shape	ΔE (kJ/mol)
1	O1-S2-C4-C5 -149°; N7-C8-C9-F10 62°; O1-S2-C14-O15 -49°	0.0
2	O1-S2-C4-C5 23°; N7-C8-C9-F10 -62°; O1-S2-C14-O15 -48°	0.9
3	O1-S2-C4-C5 17°; N7-C8-C9-F10 -177°; O1-S2-C14-O15 -177°	3.1
4	O1-S2-C4-C5 -160°; N7-C8-C9-F10 -62°; O1-S2-C14-O15 -176°	3.7
5	O1-S2-C4-C5 23°; N7-C8-C9-F10 -58°; O1-S2-C14-O15 -167°	5.6

O/N=C(/C=C/c1ccncn1)CCc1ccncc1:

conformer	shape	ΔE (kJ/mol)
1	H20-O1-N2-C3 -178°; N2-C3-C4-C5 172°; C4-C5-C6-C7 171°; N2-C3-C12-C13 -80°; C3-C12-C13-C14 -67°	0.0
2	H20-O1-N2-C3 -178°; N2-C3-C4-C5 180°; C4-C5-C6-C7 13°; N2-C3-C12-C13 -79°; C3-C12-C13-C14 -58°	4.2
3	H20-O1-N2-C3 -179°; N2-C3-C4-C5 178°; C4-C5-C6-C7 -178°; N2-C3-C12-C13 -85°; C3-C12-C13-C14 -179°	5.6
4	H20-O1-N2-C3 179°; N2-C3-C4-C5 180°; C4-C5-C6-C7 -179°; N2-C3-C12-C13 -99°; C3-C12-C13-C14 63°	6.6
5	H20-O1-N2-C3 -179°; N2-C3-C4-C5 175°; C4-C5-C6-C7 -5°; N2-C3-C12-C13 -87°; C3-C12-C13-C14 180°	7.0

O/N=C(\C=C/c1ccncn1)CCc1ccncc1:

conformer	shape	ΔE (kJ/mol)
1	H20-O1-N2-C3 -177°; N2-C3-C4-C5 -89°; C4-C5-C6-C7 35°; N2-C3-C12-C13 121°; C3-C12-C13-C14 -65°	0.0
2	H20-O1-N2-C3 179°; N2-C3-C4-C5 122°; C4-C5-C6-C7 171°; N2-C3-C12-C13 -17°; C3-C12-C13-C14 -79°	0.7
3	H20-O1-N2-C3 180°; N2-C3-C4-C5 -59°; C4-C5-C6-C7 -31°; N2-C3-C12-C13 22°; C3-C12-C13-C14 64°	3.4
4	H20-O1-N2-C3 180°; N2-C3-C4-C5 -132°; C4-C5-C6-C7 -168°; N2-C3-C12-C13 -78°; C3-C12-C13-C14 -58°	3.9
5	H20-O1-N2-C3 180°; N2-C3-C4-C5 -129°; C4-C5-C6-C7 -171°; N2-C3-C12-C13 -76°; C3-C12-C13-C14 -57°	4.0

O/N=C(\C=C\c1ccncn1)CCc1ccncc1:

conformer	shape	ΔE (kJ/mol)
1	H20-O1-N2-C3 -178°; N2-C3-C4-C5 -172°; C4-C5-C6-C7 -179°; N2-C3-C12-C13 -108°; C3-C12-C13-C14 58°	0.0
2	H20-O1-N2-C3 179°; N2-C3-C4-C5 173°; C4-C5-C6-C7 180°; N2-C3-C12-C13 108°; C3-C12-C13-C14 -61°	0.0
3	H20-O1-N2-C3 180°; N2-C3-C4-C5 -176°; C4-C5-C6-C7 -3°; N2-C3-C12-C13 -103°; C3-C12-C13-C14 -176°	0.4
4	H20-O1-N2-C3 180°; N2-C3-C4-C5 -175°; C4-C5-C6-C7 -178°; N2-C3-C12-C13 -102°; C3-C12-C13-C14 -176°	0.4
5	H20-O1-N2-C3 -180°; N2-C3-C4-C5 180°; C4-C5-C6-C7 0°; N2-C3-C12-C13 -1°; C3-C12-C13-C14 179°	1.5